Acidities, calculated (isolated molecules, 298.15 K, machine-learned potential, ±1.9 kJ/mol)

**CC(CO)CBr**

ion formed	atom	deprotonation enthalpy (kJ/mol)
CC(C[O-])CBr	O	1535.8

**CC(CO)CC(C)(C)C**

ion formed	atom	deprotonation enthalpy (kJ/mol)
CC(C[O-])CC(C)(C)C	O	1554.1

**CC(CO)CC(N)=O**

ion formed	atom	deprotonation enthalpy (kJ/mol)
CC(CO)CC([NH-])=O	N	1464.4
CC([CH-]C(N)=O)CO	C	1522.9

**CC(CO)CC1CC1**

ion formed	atom	deprotonation enthalpy (kJ/mol)
CC(C[O-])CC1CC1	O	1559.2